**Proton affinities (computed, gas phase, 298.15 K, machine-learned potential, ±1.9 kJ/mol)**

**NCC1CCCSC1**

| ion formed | atom | proton affinity (kJ/mol) |
| --- | --- | --- |
| [NH3+]CC1CCCSC1 | N | 941.9 |
| NCC1CCC[SH+]C1 | S | 873.7 |

**COC(=O)COCF**

| ion formed | atom | proton affinity (kJ/mol) |
| --- | --- | --- |
| COC(=[OH+])COCF | O | 837.0 |
| C[OH+]C(=O)COCF | O | 761.3 |

**NC(=O)C#CCC(N)=O**

| ion formed | atom | proton affinity (kJ/mol) |
| --- | --- | --- |
| NC(=O)CC#CC(N)=[OH+] | O | 903.4 |